# Conformers of C[C@]1(N)CCN[C@]1(C=O)C(=O)[C@H]1CCCC[C@H]1C#N (calculated, isolated molecules, atoms numbered as in the SMILES, hydrogens last, machine-learned potential, ±0.004 eV)

conformer: shape, energy above the lowest (eV)
1: C1-C2-N3-H23 -174°; N6-C7-C8-O9 6°; N6-C7-C10-O11 -179°; C7-C10-C12-C13 77°; C10 on C12 axial; C18 on C17 equatorial; hydrogen bond N6-H···O9 2.20 Å, 0.000
2: C1-C2-N3-H23 31°; N6-C7-C8-O9 -114°; N6-C7-C10-O11 -20°; C7-C10-C12-C13 39°; C10 on C12 equatorial; C18 on C17 axial; hydrogen bond N6-H···O11 2.12 Å, 0.107
3: C1-C2-N3-H23 57°; N6-C7-C8-O9 -117°; N6-C7-C10-O11 -21°; C7-C10-C12-C13 39°; C10 on C12 equatorial; C18 on C17 axial; hydrogen bond N6-H···O11 2.14 Å, 0.170
4: C1-C2-N3-H23 -64°; N6-C7-C8-O9 14°; N6-C7-C10-O11 -157°; C7-C10-C12-C13 56°; C10 on C12 equatorial; C18 on C17 axial, 0.207
5: C1-C2-N3-H23 -171°; N6-C7-C8-O9 16°; N6-C7-C10-O11 -163°; C7-C10-C12-C13 59°; C10 on C12 equatorial; C18 on C17 axial, 0.247